Reaction enthalpies from bond strengths (calculated, gas phase, 298.15 K, bond dissociation enthalpies in kcal/mol, ±0.5 kcal/mol):

CCN(O)c1nnsn1 + O → CO + CN(O)c1nnsn1: ΔH 16.6 kcal/mol
  broken: C-C in CCN(O)c1nnsn1 84.9, O-H in O 118.6
  formed: C-O in CO 91.8, C-H in CN(O)c1nnsn1 95.1

CSCCCCC1CC1 + O → CSCO + CCCC1CC1: ΔH 10.5 kcal/mol
  broken: C-C in CSCCCCC1CC1 81.4, O-H in O 118.6
  formed: C-O in CSCO 88.1, C-H in CCCC1CC1 101.4